Calculated effects of one substituent (gas phase, 298.15 K, ±0.6 kcal/mol)

Addition of methanol to the carbonyl group with CO

substituent	molecule	product	reaction enthalpy (kcal/mol)
carboxy	CS(=O)(=O)C(=O)C(=O)C(=O)O	COC(O)(C(=O)O)C(=O)S(C)(=O)=O	-18.7
H	CS(=O)(=O)C(=O)C=O	COC(O)C(=O)S(C)(=O)=O	-18.6
methoxymethyl	COCC(=O)C(=O)S(C)(=O)=O	COCC(O)(OC)C(=O)S(C)(=O)=O	-16.5
4-fluorophenyl	CS(=O)(=O)C(=O)C(=O)c1ccc(F)cc1	COC(O)(C(=O)S(C)(=O)=O)c1ccc(F)cc1	-12.6
4-methoxyphenyl	COc1ccc(C(=O)C(=O)S(C)(=O)=O)cc1	COc1ccc(C(O)(OC)C(=O)S(C)(=O)=O)cc1	-12.0
2-thienyl	CS(=O)(=O)C(=O)C(=O)c1cccs1	COC(O)(C(=O)S(C)(=O)=O)c1cccs1	-10.1

Hydrolysis of the C(=O)-O bond with O

substituent	molecule	product	reaction enthalpy (kcal/mol)
bromo	O=C(NCC(F)(F)F)OCBr	O=C(O)NCC(F)(F)F + OCBr	-1.5
methylsulfonyl	CS(=O)(=O)COC(=O)NCC(F)(F)F	CS(=O)(=O)CO + O=C(O)NCC(F)(F)F	-0.3
nitro	O=C(NCC(F)(F)F)OC[N+](=O)[O-]	O=C(O)NCC(F)(F)F + O=[N+]([O-])CO	-0.1
fluoro	O=C(NCC(F)(F)F)OCF	O=C(O)NCC(F)(F)F + OCF	0.0
chloro	O=C(NCC(F)(F)F)OCCl	O=C(O)NCC(F)(F)F + OCCl	0.3
formyl	O=CCOC(=O)NCC(F)(F)F	O=C(O)NCC(F)(F)F + O=CCO	0.4
acetyl	CC(=O)COC(=O)NCC(F)(F)F	CC(=O)CO + O=C(O)NCC(F)(F)F	0.6
carboxy	O=C(O)COC(=O)NCC(F)(F)F	O=C(O)CO + O=C(O)NCC(F)(F)F	1.0
trifluoromethyl	O=C(NCC(F)(F)F)OCC(F)(F)F	O=C(O)NCC(F)(F)F + OCC(F)(F)F	1.3
carbamoyl	NC(=O)COC(=O)NCC(F)(F)F	NC(=O)CO + O=C(O)NCC(F)(F)F	1.3
methoxy	COCOC(=O)NCC(F)(F)F	COCO + O=C(O)NCC(F)(F)F	1.5
cyano	N#CCOC(=O)NCC(F)(F)F	N#CCO + O=C(O)NCC(F)(F)F	1.8
methylthio	CSCOC(=O)NCC(F)(F)F	CSCO + O=C(O)NCC(F)(F)F	1.8
aminomethyl	NCCOC(=O)NCC(F)(F)F	NCCO + O=C(O)NCC(F)(F)F	2.3
ethynyl	C#CCOC(=O)NCC(F)(F)F	C#CCO + O=C(O)NCC(F)(F)F	2.5
acetamido	CC(=O)NCOC(=O)NCC(F)(F)F	CC(=O)NCO + O=C(O)NCC(F)(F)F	3.0
mercapto	O=C(NCC(F)(F)F)OCS	O=C(O)NCC(F)(F)F + OCS	3.0
vinyl	C=CCOC(=O)NCC(F)(F)F	C=CCO + O=C(O)NCC(F)(F)F	3.6
amino	NCOC(=O)NCC(F)(F)F	NCO + O=C(O)NCC(F)(F)F	3.7
hydroxy	O=C(NCC(F)(F)F)OCO	O=C(O)NCC(F)(F)F + OCO	3.7
hydroxymethyl	O=C(NCC(F)(F)F)OCCO	O=C(O)NCC(F)(F)F + OCCO	3.8
benzyl	O=C(NCC(F)(F)F)OCCc1ccccc1	O=C(O)NCC(F)(F)F + OCCc1ccccc1	4.0
phenyl	O=C(NCC(F)(F)F)OCc1ccccc1	O=C(O)NCC(F)(F)F + OCc1ccccc1	4.1
cyclopropyl	O=C(NCC(F)(F)F)OCC1CC1	O=C(O)NCC(F)(F)F + OCC1CC1	4.2
H	COC(=O)NCC(F)(F)F	CO + O=C(O)NCC(F)(F)F	4.5
methyl	CCOC(=O)NCC(F)(F)F	CCO + O=C(O)NCC(F)(F)F	4.5
dimethylamino	CN(C)COC(=O)NCC(F)(F)F	CN(C)CO + O=C(O)NCC(F)(F)F	4.6
ethyl	CCCOC(=O)NCC(F)(F)F	CCCO + O=C(O)NCC(F)(F)F	4.6
tert-butyl	CC(C)(C)COC(=O)NCC(F)(F)F	CC(C)(C)CO + O=C(O)NCC(F)(F)F	4.6
isopropyl	CC(C)COC(=O)NCC(F)(F)F	CC(C)CO + O=C(O)NCC(F)(F)F	4.7

Proton affinity

substituent	molecule	product	proton affinity (kcal/mol)
chloro	NCN1CCC(Cl)CC1=O	NCN1CCC(Cl)CC1=[OH+]	219.7
fluoro	NCN1CCC(F)CC1=O	NCN1CCC(F)CC1=[OH+]	220.6
cyano	N#CC1CCN(CN)C(=O)C1	N#CC1CCN(CN)C(=[OH+])C1	221.2
trifluoromethyl	NCN1CCC(C(F)(F)F)CC1=O	NCN1CCC(C(F)(F)F)CC1=[OH+]	222.2
nitro	NCN1CCC([N+](=O)[O-])CC1=O	NCN1CCC([N+](=O)[O-])CC1=[OH+]	222.3
hydroxy	NCN1CCC(O)CC1=O	NCN1CCC(O)CC1=[OH+]	223.5
formyl	NCN1CCC(C=O)CC1=O	NCN1CCC(C=O)CC1=[OH+]	223.6
mercapto	NCN1CCC(S)CC1=O	NCN1CCC(S)CC1=[OH+]	223.7
bromo	NCN1CCC(Br)CC1=O	NCN1CCC(Br)CC1=[OH+]	224.0
tert-butyl	CC(C)(C)C1CCN(CN)C(=O)C1	CC(C)(C)C1CCN(CN)C(=[OH+])C1	225.9
acetoxy	CC(=O)OC1CCN(CN)C(=O)C1	CC(=O)OC1CCN(CN)C(=[OH+])C1	226.0
acetyl	CC(=O)C1CCN(CN)C(=O)C1	CC(=O)C1CCN(CN)C(=[OH+])C1	226.5
ethynyl	C#CC1CCN(CN)C(=O)C1	C#CC1CCN(CN)C(=[OH+])C1	226.5
amino	NCN1CCC(N)CC1=O	NCN1CCC(N)CC1=[OH+]	226.8
methylsulfonyl	CS(=O)(=O)C1CCN(CN)C(=O)C1	CS(=O)(=O)C1CCN(CN)C(=[OH+])C1	227.0
H	NCN1CCCCC1=O	NCN1CCCCC1=[OH+]	227.0
methyl	CC1CCN(CN)C(=O)C1	CC1CCN(CN)C(=[OH+])C1	227.6
carboxy	NCN1CCC(C(=O)O)CC1=O	NCN1CCC(C(=O)O)CC1=[OH+]	227.7
phenyl	NCN1CCC(c2ccccc2)CC1=O	NCN1CCC(c2ccccc2)CC1=[OH+]	227.7
methylthio	CSC1CCN(CN)C(=O)C1	CSC1CCN(CN)C(=[OH+])C1	227.8
vinyl	C=CC1CCN(CN)C(=O)C1	C=CC1CCN(CN)C(=[OH+])C1	228.0
ethyl	CCC1CCN(CN)C(=O)C1	CCC1CCN(CN)C(=[OH+])C1	228.2
cyclopropyl	NCN1CCC(C2CC2)CC1=O	NCN1CCC(C2CC2)CC1=[OH+]	228.2
isopropyl	CC(C)C1CCN(CN)C(=O)C1	CC(C)C1CCN(CN)C(=[OH+])C1	228.6
benzyl	NCN1CCC(Cc2ccccc2)CC1=O	NCN1CCC(Cc2ccccc2)CC1=[OH+]	228.8
methoxy	COC1CCN(CN)C(=O)C1	COC1CCN(CN)C(=[OH+])C1	228.9
hydroxymethyl	NCN1CCC(CO)CC1=O	NCN1CCC(CO)CC1=[OH+]	229.2
methoxycarbonyl	COC(=O)C1CCN(CN)C(=O)C1	COC(=O)C1CCN(CN)C(=[OH+])C1	229.3
dimethylamino	CN(C)C1CCN(CN)C(=O)C1	CN(C)C1CCN(CN)C(=[OH+])C1	230.2
aminomethyl	NCC1CCN(CN)C(=O)C1	NCC1CCN(CN)C(=[OH+])C1	230.8
carbamoyl	NCN1CCC(C(N)=O)CC1=O	NCN1CCC(C(N)=O)CC1=[OH+]	231.1
acetamido	CC(=O)NC1CCN(CN)C(=O)C1	CC(=O)NC1CCN(CN)C(=[OH+])C1	232.4